**Computed reaction thermochemistry (isolated molecules, 298.15 K, ±0.04 eV)**

reaction: type, ΔH (eV), Gibbs energy of reaction (eV)
- Clc1ccc(-c2ccccn2)cc1 (2-(4-chlorophenyl)pyridine) + O[N+](=O)[O-] (nitric acid) → O=[N+]([O-])c1cccc(-c2ccc(Cl)cc2)n1 + O (water): nitration of the aromatic ring with nitric acid, -1.250, -1.185